## Geometry and vibrations (calculated, gas phase, Å, at the energy minimum)

### O=C(O)c1ncc(O)cn1, C5H4N2O3

14
O=C(O)c1ncc(O)cn1
H 1.6833 -1.5985 -1.6899
C -0.2948 -1.1069 0.8636
O 1.6036 1.2059 -2.7015
H -2.1437 0.7126 2.6720
N 0.4641 -1.0267 -0.2242
O -1.7294 -0.1268 2.4559
H -1.3181 2.1035 0.9632
C -0.8169 1.1968 0.6407
C 0.5472 0.1621 -0.8269
O 1.9844 -0.9637 -2.3589
H -0.3741 -2.0613 1.3656
C 1.4239 0.2152 -2.0584
N -0.0580 1.2808 -0.4467
C -0.9714 0.0071 1.3455

Harmonic vibrations (cm^-1): 80, 101, 199, 313, 349, 367, 383, 429, 509, 529, 617, 653, 694, 713, 768, 838, 869, 935, 965, 1050, 1161, 1188, 1258, 1280, 1303, 1321, 1406, 1448, 1497, 1613, 1641, 1856, 3151, 3198, 3668, 3827
Zero-point energy: 60.3 kcal/mol
Entropy at 298.15 K (vibrations below 60 cm^-1 counted as 60): 371.4 J/(mol K)
Rotational constants (GHz): 3.999, 0.848, 0.700

### CS(=O)(=O)/C(Cc1ccc([N+](=O)[O-])cc1)=N/O, C9H10N2O5S

27
CS(=O)(=O)/C(Cc1ccc([N+](=O)[O-])cc1)=N/O
C -1.0248 1.2244 -2.0626
H -1.4766 -0.6079 -1.0477
C -0.7070 0.1074 -1.3032
H 1.9828 0.7839 2.7666
H -2.3608 -2.6026 3.5148
C 1.2875 1.9533 -1.9388
C 0.9405 -1.3143 -0.0268
N -0.3470 3.3141 -3.1670
C -1.5328 -1.9239 3.3200
O -1.5071 3.4523 -3.5254
O 0.5598 4.0923 -3.4255
H -2.0271 1.3997 -2.4198
C -0.0184 2.1280 -2.3665
O -0.4444 -3.6707 1.7159
H 2.5972 0.6829 -0.8203
O -2.0378 -2.0344 0.7671
O 1.8072 0.2899 1.9614
H -0.7231 -2.0863 4.0227
H 2.0379 2.6822 -2.1999
C 1.5877 0.8332 -1.1761
H 2.0213 -1.4012 0.0786
C 0.5994 -0.0949 -0.8547
H -1.8678 -0.8921 3.3270
S -0.9958 -2.3496 1.7007
H 0.5743 -2.2172 -0.5153
C 0.3513 -1.2433 1.3531
N 0.7235 -0.5051 2.3214

Harmonic vibrations (cm^-1): 18, 28, 48, 56, 68, 123, 154, 162, 203, 209, 254, 272, 316, 337, 350, 367, 368, 396, 418, 449, 494, 515, 529, 552, 578, 640, 669, 706, 751, 767, 820, 825, 855, 871, 885, 935, 966, 979, 986, 1007, 1009, 1038, 1106, 1129, 1134, 1183, 1203, 1224, 1242, 1334, 1344, 1348, 1356, 1373, 1387, 1402, 1450, 1453, 1459, 1477, 1536, 1585, 1650, 1656, 1695, 3065, 3070, 3119, 3174, 3195, 3197, 3201, 3235, 3235, 3827
Zero-point energy: 123.0 kcal/mol
Entropy at 298.15 K (vibrations below 60 cm^-1 counted as 60): 538.8 J/(mol K)
Rotational constants (GHz): 0.988, 0.201, 0.184

### CS(=O)(=O)/C(Cc1ccc([N+](=O)[O-])cc1)=N\O, C9H10N2O5S

27
CS(=O)(=O)/C(Cc1ccc([N+](=O)[O-])cc1)=N\O
C 1.6261 0.8750 0.6713
H -0.9348 -1.8136 0.9283
C -0.7355 1.6508 0.1906
N 2.5797 -1.3081 0.5008
O -3.8578 2.0007 -2.4363
C -1.6977 1.3446 -1.9702
H 0.2383 -3.1146 1.3542
C -0.5385 0.7488 -2.4443
O -2.6979 1.1080 -4.0332
C 0.4445 1.0580 -0.2547
C -0.3694 -2.2949 1.7225
H -1.0338 -2.6267 2.5181
C 0.5311 0.6059 -1.5730
H 3.2689 -3.0246 0.4199
O 1.4881 -1.7135 3.4670
O 2.5612 -2.6259 0.9327
H 2.5488 1.1321 0.1533
C -1.8183 1.7990 -0.6673
H -2.7402 2.2550 -0.3431
H -0.4892 0.4136 -3.4680
H 1.5201 1.5146 1.5447
S 0.6817 -1.0934 2.4658
H -0.8120 1.9798 1.2165
H 1.4439 0.1374 -1.9165
N -2.8382 1.4966 -2.8828
O -0.1168 0.0523 2.7928
C 1.7477 -0.5567 1.1108

Harmonic vibrations (cm^-1): 20, 30, 47, 64, 66, 119, 178, 182, 202, 207, 263, 270, 279, 315, 345, 372, 383, 418, 430, 454, 478, 495, 529, 578, 600, 640, 651, 667, 719, 775, 781, 820, 853, 872, 884, 921, 974, 983, 988, 999, 1024, 1037, 1117, 1132, 1138, 1183, 1199, 1224, 1243, 1323, 1340, 1348, 1351, 1384, 1387, 1405, 1450, 1453, 1467, 1473, 1534, 1586, 1648, 1656, 1672, 3059, 3076, 3136, 3161, 3185, 3190, 3210, 3234, 3235, 3830
Zero-point energy: 122.9 kcal/mol
Entropy at 298.15 K (vibrations below 60 cm^-1 counted as 60): 537.5 J/(mol K)
Rotational constants (GHz): 0.945, 0.214, 0.200

### NC(=O)[C@@H]1[C@@H](NO)SC[C@H]1/C(Br)=N\c1cnno1, C8H10BrN5O3S

28
NC(=O)[C@@H]1[C@@H](NO)SC[C@H]1/C(Br)=N\c1cnno1
O -3.2007 -1.2831 2.6443
C 2.8939 0.9183 -1.0949
O 3.3441 0.4015 0.0502
C 1.1319 -0.4816 -1.5622
C 0.5288 -0.5289 -0.1841
H -3.0352 2.2101 -0.8065
S -0.2611 -1.8701 1.9794
N 4.1027 2.4444 -0.0987
C -1.3936 1.0306 -0.6412
O -0.5779 1.8052 -1.1080
H 0.5935 -2.6985 -0.1340
N -2.8148 -1.0484 1.2853
H -3.9782 -0.7307 2.7518
H -1.3716 0.2686 1.9119
H 1.8556 -1.9129 0.8395
C -1.4268 -0.6269 1.2956
N -2.7143 1.2968 -0.5411
H -3.3114 0.6674 -0.0298
Br 0.2631 -1.5583 -2.8740
H 0.9821 0.2810 0.3871
N 2.1486 0.1467 -1.9638
C 3.3585 2.1881 -1.2207
C -0.9814 -0.3494 -0.1447
H -2.8488 -1.9752 0.8672
H 3.2055 2.9083 -1.9995
H -1.4517 -1.0996 -0.7884
C 0.8190 -1.8551 0.5170
N 4.1401 1.4516 0.6622

Harmonic vibrations (cm^-1): 11, 21, 41, 58, 68, 80, 102, 118, 119, 163, 198, 220, 226, 266, 281, 296, 348, 372, 392, 414, 439, 474, 478, 542, 591, 613, 635, 643, 674, 698, 708, 721, 753, 772, 793, 813, 879, 927, 963, 970, 1027, 1034, 1049, 1079, 1112, 1115, 1126, 1135, 1164, 1188, 1217, 1259, 1260, 1272, 1297, 1323, 1351, 1355, 1380, 1392, 1416, 1427, 1497, 1500, 1600, 1626, 1714, 1759, 3038, 3069, 3094, 3097, 3137, 3311, 3454, 3551, 3709, 3832
Zero-point energy: 125.6 kcal/mol
Entropy at 298.15 K (vibrations below 60 cm^-1 counted as 60): 579.7 J/(mol K)
Rotational constants (GHz): 0.366, 0.229, 0.190

### NC(=O)[C@@H]1[C@H](NO)SC[C@@H]1/C(Br)=N/c1cnno1, C8H10BrN5O3S

28
NC(=O)[C@@H]1[C@H](NO)SC[C@@H]1/C(Br)=N/c1cnno1
C -0.0590 -0.1284 1.2650
H -1.6003 -0.5778 -1.0362
N 2.5312 1.6827 -4.5600
H -2.0896 -1.6250 3.5124
C -1.2612 -0.3460 2.1895
H -1.3596 0.5403 2.8208
H -2.5176 0.9222 -0.8362
O 0.4695 2.2077 -4.0843
H -0.9045 1.7716 0.7882
H 2.9401 0.5955 -2.7439
C -0.6172 0.8713 0.2367
C -1.8671 0.2108 -0.3367
H -0.4259 -2.6953 1.6706
N 1.5446 2.2974 -5.0334
N -1.1986 -1.5337 3.0349
C 2.2431 1.1702 -3.3217
N 0.0778 1.1988 -2.0490
O -0.2763 -1.2258 4.0921
O 1.3001 -1.0981 -0.4232
C 0.3437 1.3124 -0.8258
H 0.6378 -3.3291 0.4149
C 0.9563 1.5186 -3.0552
N 0.2640 -2.5620 0.9448
Br 1.8956 2.2046 -0.1235
H 0.3966 -1.9059 4.0022
C 0.5497 -1.3205 0.5142
S -2.7311 -0.4781 1.1118
H 0.7577 0.3216 1.8309

Harmonic vibrations (cm^-1): 10, 31, 49, 58, 74, 81, 94, 114, 148, 169, 182, 218, 267, 287, 289, 321, 364, 377, 382, 457, 466, 484, 539, 547, 561, 625, 667, 674, 688, 708, 716, 753, 760, 790, 815, 834, 872, 909, 929, 966, 977, 1016, 1048, 1068, 1100, 1111, 1114, 1136, 1157, 1179, 1228, 1243, 1268, 1279, 1294, 1333, 1351, 1363, 1375, 1395, 1419, 1441, 1488, 1498, 1590, 1616, 1739, 1747, 3034, 3040, 3084, 3090, 3154, 3306, 3485, 3489, 3685, 3815
Zero-point energy: 125.8 kcal/mol
Entropy at 298.15 K (vibrations below 60 cm^-1 counted as 60): 573.3 J/(mol K)
Rotational constants (GHz): 0.591, 0.180, 0.166

### COc1ccsc1S(=O)(=O)N(C#N)c1c[nH]nn1, C8H7N5O3S2

25
COc1ccsc1S(=O)(=O)N(C#N)c1c[nH]nn1
O 1.5304 -0.6026 -1.1586
C -2.7103 1.1706 0.5281
O -0.9688 -2.4257 -1.8436
H 2.5105 0.6476 -2.3859
H 3.5279 -0.0332 -1.0924
N -1.4608 -0.0772 -1.2354
O -2.4322 -1.9425 0.1113
C -0.9028 0.2743 -2.4128
H 3.0872 -0.4122 1.2321
N -2.2852 2.1647 1.3301
C 0.0502 -1.5495 0.4024
H -3.6864 0.7274 0.5721
N -1.0159 2.5163 1.0675
N -0.5971 1.7453 0.1086
H -2.7854 2.6463 2.0564
C 1.2671 -0.9734 0.0954
C 1.4724 -1.2996 2.3656
H 2.3350 1.2540 -0.7218
C 2.0957 -0.8337 1.2402
N -0.4687 0.6123 -3.4326
H 1.8779 -1.3372 3.3628
S -0.0991 -1.8901 2.0776
S -1.2785 -1.6814 -0.6801
C -1.6129 0.9189 -0.2510
C 2.5497 0.3806 -1.3361

Harmonic vibrations (cm^-1): 29, 32, 50, 64, 94, 105, 127, 128, 146, 175, 217, 235, 272, 308, 315, 349, 370, 418, 451, 462, 497, 505, 526, 568, 604, 624, 646, 676, 692, 703, 735, 753, 820, 860, 888, 904, 965, 982, 1041, 1050, 1086, 1105, 1127, 1146, 1169, 1184, 1209, 1217, 1276, 1300, 1339, 1365, 1423, 1438, 1448, 1489, 1502, 1507, 1509, 1590, 1613, 2296, 3039, 3121, 3176, 3237, 3254, 3304, 3664
Zero-point energy: 103.7 kcal/mol
Entropy at 298.15 K (vibrations below 60 cm^-1 counted as 60): 548.3 J/(mol K)
Rotational constants (GHz): 0.436, 0.392, 0.358